Tautomers (calculated, gas phase, 298.15 K, machine-learned potential, ±0.4 kcal/mol):

| tautomer A | tautomer B | ΔH (A to B) (kcal/mol) | ΔG (A to B) (kcal/mol) | B at equilibrium (%) |
| --- | --- | --- | --- | --- |
| CC(O)=C(O)OCCl | CC(O)C(=O)OCCl | -23.5 | -23.4 | >99 |
| CC(=O)C(O)OCCl | CC(O)C(=O)OCCl | -9.4 | -9.2 | >99 |
| C=C(O)C(O)OCCl | CC(O)C(=O)OCCl | -22.7 | -23.0 | >99 |